Computed enthalpies of homolysis of CC(=O)c1cccc(C=O)n1 (gas phase, 298.15 K, from a machine-learned potential, ±0.02 eV)

| bond | radicals formed | enthalpy of homolysis (eV) |
| --- | --- | --- |
| C-C | [CH3] + O=[C]c1cccc(C=O)n1 | 3.859 |
| C-C | C[C]=O + O=Cc1ccc[c]n1 | 4.086 |
| C-C | CC(=O)c1ccc[c]n1 + [CH]=O | 4.072 |
| C-H | [CH2]C(=O)c1cccc(C=O)n1 + [H] | 4.146 |
| C-H | CC(=O)c1[c]ccc(C=O)n1 + [H] | 5.006 |
| C-H | CC(=O)c1c[c]cc(C=O)n1 + [H] | 4.876 |
| C-H | CC(=O)c1cc[c]c(C=O)n1 + [H] | 5.008 |
| C-H | CC(=O)c1cccc([C]=O)n1 + [H] | 4.047 |